# Proton affinities, computed (gas phase, 298.15 K, ±0.6 kcal/mol)

## CCCNS(=O)(=O)c1cccc(C(C)C)c1

ion formed: atom, proton affinity (kcal/mol)
CCCNS(=O)(=[OH+])c1cccc(C(C)C)c1: O, 202.8

## CCCNS(=O)(=O)c1cccc(C(F)(F)F)c1

CCCNS(=O)(=[OH+])c1cccc(C(F)(F)F)c1: O, 195.7

## CCCNS(=O)(=O)c1cccc(C)c1

CCCNS(=O)(=[OH+])c1cccc(C)c1: O, 202.1

## CCCNS(=O)(=O)c1cccc(CC)c1

CCCNS(=O)(=[OH+])c1cccc(CC)c1: O, 202.3

## CCCNS(=O)(=O)c1cccc(CN)c1

CCCNS(=O)(=O)c1cccc(C[NH3+])c1: N, 217.4
CCCNS(=O)(=[OH+])c1cccc(CN)c1: O, 203.5

## CCCNS(=O)(=O)c1cccc(Cl)c1

CCCNS(=O)(=[OH+])c1cccc(Cl)c1: O, 197.4

## CCCNS(=O)(=O)c1cccc(O)c1

CCCNS(=O)(=[OH+])c1cccc(O)c1: O, 200.6
CCCNS(=O)(=O)c1cccc([OH2+])c1: O, 173.6

## CCCNS(=O)(=O)c1cccc(S(C)(=O)=O)c1

CCCNS(=O)(=O)c1cccc(S(C)(=O)=[OH+])c1: O, 194.8
CCCNS(=O)(=[OH+])c1cccc(S(C)(=O)=O)c1: O, 194.5